## Reaction energies, calculated (isolated molecules, 298.15 K, ±3 kJ/mol)

reaction	type	reaction enthalpy (kJ/mol)
CC(=O)C=CCC(C)(O)C#N → CC(=O)C=CCC(C)=O + C#N	reverse of the addition of hydrogen cyanide to the carbonyl group	49
CC(=O)C=CCC(C)(O)O → CC(=O)C=CCC(C)=O + O	reverse of the hydration of the carbonyl group	29
COC(C)(O)C=CCCO → CC(=O)C=CCCO + CO	reverse of the addition of methanol to the carbonyl group	30
CC(=O)CC(Br)CCO → CC(=O)C=CCCO + Br	reverse of the addition of hydrogen bromide to the C=C bond	71
CC(=O)C(Br)C(Br)CN → CC(=O)C=CCN + BrBr	reverse of the addition of bromine to the C=C bond	114
CC(=O)CC(O)Cl → CC(=O)C=CO + Cl	reverse of the addition of hydrogen chloride to the C=C bond	24
CC(=O)C1CC=CCC1O → CC(=O)C=CO + C=CC=C	reverse of the Diels-Alder reaction with 1,3-butadiene	119
CC(=O)C(O)CS(C)(=O)=O → CC(=O)C=CS(C)(=O)=O + O	reverse of the addition of water to the C=C bond	65
CC(O)(C#N)C=CS(C)(=O)=O → CC(=O)C=CS(C)(=O)=O + C#N	reverse of the addition of hydrogen cyanide to the carbonyl group	38
CC(=O)C(Br)Cc1ccc(C(F)(F)F)cc1 → CC(=O)C=Cc1ccc(C(F)(F)F)cc1 + Br	reverse of the addition of hydrogen bromide to the C=C bond	53
CC(=O)C(Cl)Cc1ccc(C(F)(F)F)cc1 → CC(=O)C=Cc1ccc(C(F)(F)F)cc1 + Cl	reverse of the addition of hydrogen chloride to the C=C bond	42